Conformers, calculated (isolated molecules, atoms numbered as in the SMILES, hydrogens last, machine-learned potential, ±0.4 kJ/mol)

OCC[C@@H]1[C@@H](OC[C@@H]2CCCNC2)OC[C@H]2CCCC[C@@H]21:

{"conformer": "1", "shape": "H22-O1-C2-C3 58°; O1-C2-C3-C4 -174°; C2-C3-C4-C5 -65°; C4-C5-O6-C7 -173°; C5-O6-C7-C8 -174°", "energy_above_the_lowest_kj_per_mol": 0.0}
{"conformer": "2", "shape": "H22-O1-C2-C3 49°; O1-C2-C3-C4 73°; C2-C3-C4-C5 -63°; C4-C5-O6-C7 -168°; C5-O6-C7-C8 75°", "energy_above_the_lowest_kj_per_mol": 1.2}
{"conformer": "3", "shape": "H22-O1-C2-C3 -74°; O1-C2-C3-C4 91°; C2-C3-C4-C5 66°; C4-C5-O6-C7 -175°; C5-O6-C7-C8 170°", "energy_above_the_lowest_kj_per_mol": 17.9}
{"conformer": "4", "shape": "H22-O1-C2-C3 60°; O1-C2-C3-C4 -179°; C2-C3-C4-C5 -55°; C4-C5-O6-C7 -167°; C5-O6-C7-C8 -178°", "energy_above_the_lowest_kj_per_mol": 25.5}
{"conformer": "5", "shape": "H22-O1-C2-C3 63°; O1-C2-C3-C4 176°; C2-C3-C4-C5 -72°; C4-C5-O6-C7 -171°; C5-O6-C7-C8 -90°", "energy_above_the_lowest_kj_per_mol": 31.3}

OCC[C@@H]1[C@@H](OC[C@H]2CCCNC2)OC[C@@H]2CCCC[C@@H]21:

{"conformer": "1", "shape": "H22-O1-C2-C3 -45°; O1-C2-C3-C4 78°; C2-C3-C4-C5 -89°; C4-C5-O6-C7 -167°; C5-O6-C7-C8 -146°; C3 on C4 equatorial; O6 on C5 equatorial; C17 on C16 equatorial; C20 on C21 axial; C7 on C8 axial; C15 on C16 axial; C4 on C21 equatorial; hydrogen bond O1-H···O6 1.81 Å", "energy_above_the_lowest_kj_per_mol": 0.0}
{"conformer": "2", "shape": "H22-O1-C2-C3 72°; O1-C2-C3-C4 -42°; C2-C3-C4-C5 -63°; C4-C5-O6-C7 -172°; C5-O6-C7-C8 -176°; C3 on C4 equatorial; O6 on C5 equatorial; C17 on C16 equatorial; C20 on C21 axial; C7 on C8 axial; C15 on C16 axial; C4 on C21 equatorial; hydrogen bond O1-H···O6 2.10 Å", "energy_above_the_lowest_kj_per_mol": 6.0}
{"conformer": "3", "shape": "H22-O1-C2-C3 72°; O1-C2-C3-C4 -44°; C2-C3-C4-C5 -60°; C4-C5-O6-C7 -177°; C5-O6-C7-C8 179°; C3 on C4 equatorial; O6 on C5 equatorial; C17 on C16 equatorial; C20 on C21 axial; C7 on C8 axial; C15 on C16 axial; C4 on C21 equatorial; hydrogen bond O1-H···O6 2.06 Å", "energy_above_the_lowest_kj_per_mol": 6.5}
{"conformer": "4", "shape": "H22-O1-C2-C3 -57°; O1-C2-C3-C4 178°; C2-C3-C4-C5 -177°; C4-C5-O6-C7 -176°; C5-O6-C7-C8 -109°; C3 on C4 equatorial; O6 on C5 equatorial; C17 on C16 equatorial; C20 on C21 axial; C7 on C8 axial; C15 on C16 axial; C4 on C21 equatorial", "energy_above_the_lowest_kj_per_mol": 16.2}
{"conformer": "5", "shape": "H22-O1-C2-C3 -68°; O1-C2-C3-C4 61°; C2-C3-C4-C5 -177°; C4-C5-O6-C7 62°; C5-O6-C7-C8 176°; C3 on C4 equatorial; O6 on C5 equatorial; C17 on C16 equatorial; C20 on C21 axial; C7 on C8 axial; C15 on C16 axial; C4 on C21 equatorial", "energy_above_the_lowest_kj_per_mol": 19.9}

OCC[C@@H]1[C@@H]2CS[C@@H](NO)[C@@H]2[C@@H]1OC(F)(F)F:

{"conformer": "1", "shape": "H18-O1-C2-C3 -178°; O1-C2-C3-C4 62°; C2-C3-C4-C5 -178°; S7-C8-N9-O10 -72°; C8-N9-O10-H29 103°", "energy_above_the_lowest_kj_per_mol": 0.0}
{"conformer": "2", "shape": "H18-O1-C2-C3 66°; O1-C2-C3-C4 -180°; C2-C3-C4-C5 -177°; S7-C8-N9-O10 73°; C8-N9-O10-H29 -118°", "energy_above_the_lowest_kj_per_mol": 5.0}
{"conformer": "3", "shape": "H18-O1-C2-C3 71°; O1-C2-C3-C4 60°; C2-C3-C4-C5 180°; S7-C8-N9-O10 56°; C8-N9-O10-H29 -48°", "energy_above_the_lowest_kj_per_mol": 6.5}
{"conformer": "4", "shape": "H18-O1-C2-C3 -65°; O1-C2-C3-C4 -62°; C2-C3-C4-C5 -81°; S7-C8-N9-O10 -58°; C8-N9-O10-H29 -122°", "energy_above_the_lowest_kj_per_mol": 6.8}
{"conformer": "5", "shape": "H18-O1-C2-C3 -177°; O1-C2-C3-C4 -59°; C2-C3-C4-C5 -62°; S7-C8-N9-O10 175°; C8-N9-O10-H29 121°", "energy_above_the_lowest_kj_per_mol": 9.2}

OCC[C@@H]1C[C@@H](Br)CC[C@H](NO)C1:

{"conformer": "1", "shape": "H14-O1-C2-C3 74°; O1-C2-C3-C4 -55°; C2-C3-C4-C5 -63°; C9-C10-N11-O12 -53°; C10-N11-O12-H29 -129°", "energy_above_the_lowest_kj_per_mol": 0.0}
{"conformer": "2", "shape": "H14-O1-C2-C3 61°; O1-C2-C3-C4 -178°; C2-C3-C4-C5 -69°; C9-C10-N11-O12 76°; C10-N11-O12-H29 -127°", "energy_above_the_lowest_kj_per_mol": 1.0}
{"conformer": "3", "shape": "H14-O1-C2-C3 76°; O1-C2-C3-C4 -61°; C2-C3-C4-C5 -56°; C9-C10-N11-O12 70°; C10-N11-O12-H29 -126°", "energy_above_the_lowest_kj_per_mol": 4.2}
{"conformer": "4", "shape": "H14-O1-C2-C3 175°; O1-C2-C3-C4 59°; C2-C3-C4-C5 51°; C9-C10-N11-O12 168°; C10-N11-O12-H29 119°", "energy_above_the_lowest_kj_per_mol": 4.4}
{"conformer": "5", "shape": "H14-O1-C2-C3 60°; O1-C2-C3-C4 -177°; C2-C3-C4-C5 -57°; C9-C10-N11-O12 71°; C10-N11-O12-H29 -125°", "energy_above_the_lowest_kj_per_mol": 5.3}

OCC[C@@H]1C[C@H](Br)CC[C@@H](NO)C1:

{"conformer": "1", "shape": "H14-O1-C2-C3 179°; O1-C2-C3-C4 57°; C2-C3-C4-C5 -178°; C9-C10-N11-O12 -168°; C10-N11-O12-H29 -126°", "energy_above_the_lowest_kj_per_mol": 0.0}
{"conformer": "2", "shape": "H14-O1-C2-C3 59°; O1-C2-C3-C4 -97°; C2-C3-C4-C5 -177°; C9-C10-N11-O12 177°; C10-N11-O12-H29 122°; hydrogen bond O1-H···O12 1.97 Å", "energy_above_the_lowest_kj_per_mol": 0.5}
{"conformer": "3", "shape": "H14-O1-C2-C3 -70°; O1-C2-C3-C4 -58°; C2-C3-C4-C5 -148°; C9-C10-N11-O12 -168°; C10-N11-O12-H29 -102°; hydrogen bond O12-H···O1 2.08 Å", "energy_above_the_lowest_kj_per_mol": 1.1}
{"conformer": "4", "shape": "H14-O1-C2-C3 177°; O1-C2-C3-C4 57°; C2-C3-C4-C5 -178°; C9-C10-N11-O12 176°; C10-N11-O12-H29 125°", "energy_above_the_lowest_kj_per_mol": 1.9}
{"conformer": "5", "shape": "H14-O1-C2-C3 77°; O1-C2-C3-C4 -64°; C2-C3-C4-C5 -70°; C9-C10-N11-O12 -56°; C10-N11-O12-H29 -124°", "energy_above_the_lowest_kj_per_mol": 3.1}

OCC[C@@H]1C[C@@H](/C=N\O)S[C@@H]2c3cnccc3CC[C@H]2N1:

{"conformer": "1", "shape": "H22-O1-C2-C3 42°; O1-C2-C3-C4 -67°; C2-C3-C4-C5 -166°; C5-C6-C7-N8 -104°; C7-N8-O9-H32 -178°; hydrogen bond O1-H···N21 1.99 Å", "energy_above_the_lowest_kj_per_mol": 0.0}
{"conformer": "2", "shape": "H22-O1-C2-C3 52°; O1-C2-C3-C4 59°; C2-C3-C4-C5 59°; C5-C6-C7-N8 -90°; C7-N8-O9-H32 -176°; hydrogen bond N21-H···O1 2.24 Å", "energy_above_the_lowest_kj_per_mol": 8.1}
{"conformer": "3", "shape": "H22-O1-C2-C3 177°; O1-C2-C3-C4 175°; C2-C3-C4-C5 -173°; C5-C6-C7-N8 -88°; C7-N8-O9-H32 -177°", "energy_above_the_lowest_kj_per_mol": 10.3}
{"conformer": "4", "shape": "H22-O1-C2-C3 -30°; O1-C2-C3-C4 64°; C2-C3-C4-C5 58°; C5-C6-C7-N8 55°; C7-N8-O9-H32 178°; hydrogen bond O1-H···N21 1.93 Å", "energy_above_the_lowest_kj_per_mol": 11.5}
{"conformer": "5", "shape": "H22-O1-C2-C3 -72°; O1-C2-C3-C4 -78°; C2-C3-C4-C5 -179°; C5-C6-C7-N8 -150°; C7-N8-O9-H32 -180°; hydrogen bond N21-H···O1 2.08 Å", "energy_above_the_lowest_kj_per_mol": 12.6}